Reaction energies, calculated (isolated molecules, 298.15 K, machine-learned potential, ±2 kJ/mol)

reaction: ΔH (kJ/mol) | Gibbs energy of reaction (kJ/mol)
- CC(C)(N)CS + methane (C) = CC(C)N + CCS: 28 | 17
- CC(C)(N)CS + chlorine (ClCl) = CC(C)(N)C(S)Cl + hydrogen chloride (Cl): -119 | -115
- CC(C)(N)CS + chlorine (ClCl) = CC(N)(CS)CCl + hydrogen chloride (Cl): -124 | -121
- CC(C)(N)CS(C)(=O)=O + chlorine (ClCl) = CC(C)(N)C(Cl)S(C)(=O)=O + hydrogen chloride (Cl): -106 | -103
- CC(C)(N)CS(C)(=O)=O + methane (C) = ethane (CC) + CC(N)CS(C)(=O)=O: 23 | 16
- CC(C)(N)CS(C)(=O)=O + chlorine (ClCl) = CC(C)(N)CS(=O)(=O)CCl + hydrogen chloride (Cl): -96 | -95
- CC(C)(N)C[N+](=O)[O-] + methane (C) = ethane (CC) + CC(N)C[N+](=O)[O-]: 28 | 23
- CC(C)(N)C[N+](=O)[O-] + 3 hydrogen ([H][H]) = CC(C)(N)CN + 2 water (O): -431 | -417
- CC(C)(N)C[N+](=O)[O-] + chlorine (ClCl) = CC(N)(CCl)C[N+](=O)[O-] + hydrogen chloride (Cl): -117 | -113
- CC(C)(N)C[N+](=O)[O-] + methane (C) = CC(C)(C)N + nitromethane (C[N+](=O)[O-]): 20 | 8
- CC(C)(N)C[N+](=O)[O-] + chlorine (ClCl) = CC(C)(N)C(Cl)[N+](=O)[O-] + hydrogen chloride (Cl): -108 | -105
- CC(C)(O)CBr = CC(C)=CBr + water (O): 57 | 7
- CC(C)(O)CBr = C=C(C)CBr + water (O): 59 | 10
- CC(C)(O)CBr + methane (C) = bromomethane (CBr) + tert-butanol (CC(C)(C)O): 21 | 15
- CC(C)(O)CBr + hydrogen chloride (Cl) = CC(C)(O)CCl + hydrogen bromide (Br): 9 | 9
- CC(C)(O)CBr + chlorine (ClCl) = CC(C)(O)C(Cl)Br + hydrogen chloride (Cl): -109 | -106
- CC(C)(O)CBr + ammonia (N) = CC(C)(O)CN + hydrogen bromide (Br): 18 | 21
- CC(C)(O)CBr + chlorine (ClCl) = CC(O)(CCl)CBr + hydrogen chloride (Cl): -118 | -115